Computed molecules in contact (gas phase, best geometry found, against the relaxed molecules far apart, ±0.1 kcal/mol):

| pair | interaction energy (kcal/mol) | closest contact |
| --- | --- | --- |
| CS[C@@H]1N[C@@H]1C with trimethylamine, CN(C)C | -6.1 | H···N 2.10 Å |